# Reaction enthalpies from bond strengths (computed, gas phase, 298.15 K, bond dissociation enthalpies in kcal/mol, ±0.5 kcal/mol)

NCC1NC1CF + C (methane) → CCN (ethylamine) + FCC1CN1
Broken: C-C in NCC1NC1CF 89.6, C-H in C (methane) 104.7
Formed: C-C in CCN (ethylamine) 82.5, C-H in FCC1CN1 104.5
ΔH = 194.3 - 187.0 = 7.3 kcal/mol